## Isomers (computed, gas phase, 298.15 K, ±0.3 kcal/mol)

### C9H10N2O2S

isomer: relative enthalpy (kcal/mol)
C=C[C@@H](N/C=C\[N+](=O)[O-])c1cccs1: 0.0
C=C[C@@H](N/C=C/[N+](=O)[O-])c1cccs1: 2.5

### C7H14O2Si

COC[C@@H]1CC[C@H]([SiH3])C1=O: 0.0
COC[C@@H]1CC[C@@H]([SiH3])C1=O: 0.7

### C2H7NO3S

CNS(=O)(=O)CO: 0.0
COCS(N)(=O)=O: 5.3

### C15H17N3O3S

C#C[C@@H]1CC[C@@](C#C)(CO)[C@H](S(=O)(=O)Nc2cnccn2)C1: 0.0
C#C[C@@H]1CC[C@@](C#C)(CO)[C@@H](S(=O)(=O)Nc2cnccn2)C1: 1.3
C#C[C@@H]1CC[C@](C#C)(CO)[C@H](S(=O)(=O)Nc2cnccn2)C1: 2.0
C#C[C@@H]1CC[C@](C#C)(CO)[C@@H](S(=O)(=O)Nc2cnccn2)C1: 4.9